## Calculated geometry (gas phase, Å, at the energy minimum)

### C=CCCCCCOC(C)=O, C9H16O2

27
C9H16O2
C -1.404 -3.587 2.254
C -0.317 -2.860 2.509
C 0.851 -2.715 1.584
C 1.092 -1.265 1.160
C -0.043 -0.692 0.323
C 0.236 0.735 -0.130
C -0.915 1.289 -0.941
O -0.668 2.647 -1.346
C 0.087 2.796 -2.448
C 0.308 4.248 -2.752
O 0.522 1.876 -3.093
H -2.218 -3.653 2.962
H -1.502 -4.140 1.329
H -0.256 -2.315 3.446
H 0.692 -3.335 0.699
H 1.749 -3.090 2.081
H 2.022 -1.210 0.589
H 1.235 -0.646 2.050
H -0.973 -0.726 0.896
H -0.197 -1.328 -0.554
H 1.141 0.761 -0.737
H 0.400 1.377 0.739
H -1.824 1.340 -0.346
H -1.093 0.682 -1.826
H 0.835 4.716 -1.923
H 0.889 4.341 -3.662
H -0.649 4.752 -2.861

Rotational constants (GHz): 3.349, 0.321, 0.312

### CC(C)(C)CC(=N)OCCCO, C9H19NO2

31
C9H19NO2
C 0.612 -2.398 0.333
C 0.976 -1.601 -0.917
C -0.284 -1.326 -1.733
C 1.956 -2.412 -1.762
C 1.683 -0.283 -0.538
C 0.836 0.677 0.246
N 0.676 0.709 1.511
O 0.207 1.551 -0.554
C -0.647 2.500 0.102
C -1.985 1.892 0.525
C -2.418 2.384 1.895
O -1.605 1.877 2.932
H 1.499 -2.615 0.932
H -0.102 -1.863 0.958
H 0.161 -3.349 0.049
H -0.056 -0.735 -2.621
H -0.732 -2.267 -2.053
H -1.027 -0.780 -1.152
H 1.513 -3.367 -2.045
H 2.219 -1.877 -2.675
H 2.875 -2.616 -1.210
H 2.569 -0.520 0.054
H 2.010 0.218 -1.450
H 1.240 -0.009 1.952
H -0.116 2.907 0.962
H -0.784 3.287 -0.634
H -2.753 2.127 -0.213
H -1.891 0.806 0.561
H -3.446 2.073 2.090
H -2.403 3.481 1.913
H -0.786 1.530 2.542

Rotational constants (GHz): 1.745, 0.465, 0.448

### N#Cc1cccc(C(=O)O)n1, C7H4N2O2

15
C7H4N2O2
N 2.931 -0.391 2.599
C 1.992 -0.241 1.940
C 0.801 -0.040 1.153
C -0.377 0.373 1.768
C -1.504 0.557 0.977
C -1.414 0.323 -0.386
C -0.188 -0.087 -0.900
C -0.036 -0.354 -2.374
O -0.944 -0.223 -3.146
O 1.185 -0.745 -2.736
N 0.904 -0.269 -0.160
H -0.395 0.543 2.834
H -2.435 0.878 1.422
H -2.249 0.446 -1.058
H 1.728 -0.770 -1.931

Rotational constants (GHz): 2.128, 0.800, 0.582

### CP(C)c1ccc(CC(=O)O)cc1, C10H13O2P

26
C10H13O2P
C -1.440 -3.104 1.494
P -1.800 -1.351 1.916
C -3.262 -1.093 0.831
C -0.501 -0.507 0.937
C 0.339 0.391 1.594
C 1.352 1.057 0.910
C 1.549 0.833 -0.448
C 2.638 1.557 -1.205
C 2.026 2.549 -2.159
O 1.734 2.322 -3.304
O 1.798 3.739 -1.568
C 0.711 -0.063 -1.115
C -0.298 -0.722 -0.431
H -0.500 -3.400 1.956
H -2.232 -3.732 1.900
H -1.376 -3.269 0.418
H -3.091 -1.426 -0.193
H -3.523 -0.036 0.821
H -4.103 -1.648 1.244
H 0.195 0.572 2.652
H 1.990 1.756 1.435
H 3.293 2.077 -0.511
H 3.220 0.854 -1.797
H 1.362 4.291 -2.230
H 0.851 -0.233 -2.175
H -0.933 -1.413 -0.972

Rotational constants (GHz): 1.760, 0.301, 0.293

### O=C(Nc1cocn1)[C@@H]1N[C@@H]2C[C@@H]3C[C@H](NO)O[C@H]3[C@H]2S1, C12H16N4O4S

37
C12H16N4O4S
O 1.008 1.928 2.365
C 0.196 2.411 1.596
N 0.137 3.740 1.328
C 1.031 4.666 1.845
C 2.073 4.525 2.698
O 2.606 5.780 2.873
C 1.847 6.583 2.114
N 0.893 5.991 1.476
C -0.812 1.563 0.850
N -1.047 0.331 1.570
C -1.190 -0.681 0.544
C -1.343 -2.196 0.756
C -1.260 -2.543 -0.738
C -1.097 -3.836 -1.510
C -0.572 -3.268 -2.858
N 0.418 -4.113 -3.469
O 1.570 -4.182 -2.613
O -0.098 -1.918 -2.620
C -0.007 -1.825 -1.212
C 0.031 -0.530 -0.383
S -0.100 1.187 -0.892
H -0.537 4.097 0.673
H 2.520 3.705 3.218
H 2.094 7.629 2.102
H -1.740 2.104 0.669
H -0.216 0.160 2.133
H -2.065 -0.381 -0.038
H -2.284 -2.465 1.231
H -0.515 -2.622 1.326
H -2.095 -2.015 -1.211
H -2.012 -4.403 -1.664
H -0.342 -4.483 -1.068
H -1.366 -3.188 -3.602
H 0.764 -3.628 -4.291
H 1.715 -5.127 -2.538
H 0.869 -2.401 -0.896
H 0.927 -0.593 0.237

Rotational constants (GHz): 0.874, 0.105, 0.101

### O=C(Nc1cocn1)[C@@H]1N[C@@H]2C[C@H]3C[C@@H](NO)O[C@H]3[C@@H]2S1, C12H16N4O4S

37
C12H16N4O4S
O -2.518 -1.783 2.009
C -1.375 -1.829 1.598
N -0.285 -1.603 2.371
C -0.359 -1.278 3.714
C -1.426 -1.134 4.535
O -0.927 -0.805 5.774
C 0.403 -0.776 5.609
N 0.813 -1.045 4.414
C -1.049 -2.227 0.162
N 0.325 -1.967 -0.235
C 0.395 -0.768 -1.070
C 0.319 0.547 -0.278
C -0.498 1.543 -1.125
C 0.296 2.672 -1.784
C 0.763 2.063 -3.091
N 2.026 1.334 -2.921
O 3.068 2.324 -2.962
O -0.208 1.113 -3.459
C -1.026 0.748 -2.334
C -0.821 -0.722 -2.006
S -2.190 -1.348 -0.990
H 0.621 -1.654 1.930
H -2.486 -1.216 4.418
H 1.001 -0.537 6.469
H -1.253 -3.296 0.103
H 0.666 -2.755 -0.767
H 1.320 -0.800 -1.643
H 1.318 0.918 -0.056
H -0.185 0.377 0.672
H -1.320 1.944 -0.538
H -0.355 3.520 -1.996
H 1.131 3.025 -1.182
H 0.860 2.792 -3.898
H 2.158 0.811 -3.783
H 3.557 2.154 -2.155
H -2.058 0.980 -2.594
H -0.703 -1.321 -2.908

Rotational constants (GHz): 0.531, 0.155, 0.134